A distorted molecule, calculated positions (Å) and forces (kcal/mol/Å, ±0.2). Atoms in the order of the SMILES, hydrogens last

## C=CCCN(C)[N+](=O)[O-]

Energy above the relaxed shape: 150.8 kcal/mol

19
positions, forces
C -1.811 -1.514 -0.164 -18.3 -57.7 -113.9
C -0.810 -1.449 0.679 -6.9 107.2 76.1
C -0.523 0.056 1.306 -162.2 -5.6 39.8
C 0.737 0.540 0.953 81.0 24.4 53.1
N 1.096 0.725 -0.396 14.3 -44.6 42.8
C 0.091 1.592 -1.118 250.3 28.2 -25.5
N 1.571 -0.646 -0.910 -168.9 375.0 -327.1
O 1.498 -0.298 -2.354 19.0 -74.0 94.7
O 1.983 -1.427 -0.330 128.3 -246.5 176.7
H -2.386 -0.687 -0.701 25.6 -17.8 32.7
H -1.854 -2.488 -0.874 -10.0 42.0 49.6
H -0.343 -2.182 1.294 10.2 -23.8 -13.5
H -1.344 0.775 0.891 24.4 -32.8 6.1
H -0.769 0.311 2.521 22.3 -35.8 -69.2
H 1.385 -0.044 1.576 34.2 -34.2 -18.2
H 1.039 1.369 1.562 -12.7 41.2 -5.5
H 0.104 2.417 -0.546 -37.1 57.5 55.3
H -0.564 1.037 -1.486 -151.3 -87.2 -65.5
H 0.824 1.971 -1.933 -42.0 -15.5 11.4